**Conformers of CC(=O)[C@@H]1C[N@@]1[S@](C)=O (calculated, gas phase, atoms numbered as in the SMILES, hydrogens last, machine-learned potential, ±0.1 kcal/mol)**

conformer  shape                                relative energy (kcal/mol)
1          C1-C2-C4-C5 24°; C5-N6-S7-C8 149°    0.00
2          C1-C2-C4-C5 48°; C5-N6-S7-C8 152°    0.18
3          C1-C2-C4-C5 -164°; C5-N6-S7-C8 154°  1.03

18
CC(=O)[C@@H]1C[N@@]1[S@](C)=O conformer 1, 0.00 kcal/mol
C -1.672 -0.849 1.657
C -0.182 -0.855 1.451
O 0.533 -1.730 1.889
C 0.427 0.273 0.680
C -0.209 1.611 0.554
N -0.299 0.662 -0.548
S 0.702 1.037 -1.891
C 0.945 -0.678 -2.339
O 2.013 1.528 -1.434
H -1.993 -1.837 1.971
H -2.189 -0.546 0.749
H -1.920 -0.132 2.442
H 1.508 0.252 0.615
H -1.148 1.821 1.045
H 0.482 2.437 0.442
H 1.589 -0.684 -3.214
H 1.433 -1.181 -1.506
H -0.019 -1.129 -2.564

18
CC(=O)[C@@H]1C[N@@]1[S@](C)=O conformer 2, 0.18 kcal/mol
C 2.246 0.630 -0.597
C 1.475 0.693 0.693
O 1.767 1.452 1.590
C 0.296 -0.214 0.857
C 0.374 -1.667 0.533
N -0.303 -0.752 -0.376
S -2.013 -0.887 -0.366
C -2.271 0.822 -0.825
O -2.510 -1.016 1.014
H 2.422 -0.397 -0.911
H 3.186 1.158 -0.474
H 1.657 1.102 -1.383
H -0.378 0.044 1.665
H -0.244 -2.306 1.150
H 1.288 -2.095 0.147
H -1.790 1.013 -1.781
H -3.345 0.968 -0.898
H -1.858 1.451 -0.038

18
CC(=O)[C@@H]1C[N@@]1[S@](C)=O conformer 3, 1.03 kcal/mol
C 0.200 1.878 -1.691
C 0.147 1.695 -0.200
O 0.674 2.460 0.575
C -0.607 0.494 0.294
C -1.014 0.421 1.717
N 0.147 -0.334 1.261
S -0.120 -2.019 1.122
C 1.145 -2.237 -0.123
O -1.402 -2.292 0.445
H 0.629 0.989 -2.157
H 0.792 2.752 -1.938
H -0.811 1.988 -2.084
H -1.220 -0.054 -0.412
H -1.921 -0.133 1.922
H -0.766 1.253 2.360
H 2.102 -1.914 0.277
H 1.164 -3.295 -0.372
H 0.862 -1.652 -0.996